# Computed reaction thermochemistry (gas phase, 298.15 K, machine-learned potential, ±0.7 kcal/mol)

| reaction | type | heat of reaction (kcal/mol) |
| --- | --- | --- |
| O=S(=O)(O)Oc1ccc(Br)o1 + Cl → O=S(=O)(O)Oc1ccc(Cl)o1 + Br | exchange of bromine for chlorine | 0.8 |